Torsional profiles (calculated, gas phase, the rest relaxed at each angle, atoms numbered as in the SMILES, hydrogens last, from a machine-learned potential, ±0.004 eV):

C=C(C)c1ccc(Cl)cc1:

| C1-C2-C4-C5 angle (degrees) | torsional energy (eV) |
| --- | --- |
| 0 | 0.012 |
| 30 | 0.000 |
| 60 | 0.041 |
| 90 | 0.089 |
| 120 | 0.041 |
| 150 | 0.000 |
| 180 | 0.012 |
| 210 | 0.000 |
| 240 | 0.041 |
| 270 | 0.089 |
| 300 | 0.041 |
| 330 | 0.000 |

N#CC[C@@H]1COC(=O)[C@@H]1c1cccs1:

| C2-C3-C4-C5 angle (degrees) | torsional energy (eV) |
| --- | --- |
| 0 | 0.206 |
| 30 | 0.138 |
| 60 | 0.083 |
| 90 | 0.245 |
| 120 | 0.377 |
| 150 | 0.269 |
| 180 | 0.102 |
| 210 | 0.134 |
| 240 | 0.162 |
| 270 | 0.055 |
| 300 | 0.000 |
| 330 | 0.114 |

O=[N+]([O-])/C=C/c1ccc(Cl)cc1:

| O1-N2-C4-C5 angle (degrees) | torsional energy (eV) |
| --- | --- |
| 0 | 0.000 |
| 30 | 0.048 |
| 60 | 0.177 |
| 90 | 0.274 |
| 120 | 0.176 |
| 150 | 0.047 |
| 180 | 0.000 |
| 210 | 0.047 |
| 240 | 0.176 |
| 270 | 0.274 |
| 300 | 0.177 |
| 330 | 0.048 |

CC(C)[C@@H]1COCO1:

| C1-C2-C4-C5 angle (degrees) | torsional energy (eV) |
| --- | --- |
| 0 | 0.280 |
| 30 | 0.145 |
| 60 | 0.073 |
| 90 | 0.121 |
| 120 | 0.199 |
| 150 | 0.076 |
| 180 | 0.000 |
| 210 | 0.142 |
| 240 | 0.221 |
| 270 | 0.113 |
| 300 | 0.070 |
| 330 | 0.200 |